Relaxed molecules, computed positions (bohr). Atoms in no particular order

atom x y z
O1 -2.593 -3.071 -3.425
C2 -3.135 -1.920 2.369
C3 1.079 -0.114 1.156
S4 -4.323 -4.728 -1.932
H5 -2.111 1.947 2.632
C6 -5.324 -2.953 0.841
O7 -2.515 -2.939 4.322
H8 -6.497 -1.440 0.081
H9 -1.701 -8.279 -1.810
H10 -6.453 -4.238 1.983
H11 5.536 8.370 -2.265
C12 3.353 3.997 1.873
C13 2.393 2.225 0.182
H14 1.788 -0.544 3.044
H15 -2.501 0.887 -0.513
C16 -1.770 0.373 1.343
C17 4.656 6.660 -1.581
H18 1.868 1.308 -3.734
H19 3.851 5.228 -5.289
C20 4.480 6.206 1.002
H21 3.235 3.637 3.885
H22 -0.826 -6.076 0.596
H23 -3.566 -8.048 0.992
H24 0.376 -2.334 -1.725
H25 5.231 7.561 2.334
C26 2.582 2.687 -2.404
C27 3.707 4.893 -3.280
C28 -2.392 -7.014 -0.346
O29 1.567 -2.281 -0.327

SMILES: C[S@](=O)CC(=O)C[C@@H](O)c1ccccc1

atom x y z
C1 -0.817 3.612 -1.787
H2 -1.370 -1.050 4.049
C3 2.876 1.642 -1.976
H4 -2.846 -3.365 0.007
P5 1.666 -2.790 0.982
H6 -0.854 -4.893 -2.224
H7 0.361 -3.657 5.266
N8 -4.695 6.542 -2.061
H9 1.814 -0.665 5.046
C10 -1.122 -4.464 -0.231
C11 1.231 0.219 -0.590
O12 -1.059 1.426 -0.463
C13 -2.962 5.212 -1.929
C14 0.485 -1.940 4.134
H15 4.806 1.150 -2.376
H16 -1.305 -6.241 0.790
C17 1.552 3.852 -2.758
H18 2.233 5.405 -3.876

SMILES: CP(C)c1ccc(C#N)o1

atom x y z
H1 -5.231 3.150 0.751
C2 4.307 -1.215 2.240
C3 -3.825 2.324 -0.481
H4 -2.937 5.841 -2.111
C5 1.184 -1.176 -1.097
C6 3.029 -0.330 -2.774
H7 4.821 -1.560 4.185
H8 -8.023 0.089 1.964
N9 -4.601 -1.870 1.269
N10 10.727 0.406 2.070
C11 6.136 -0.360 0.540
C12 5.495 0.080 -1.977
H13 0.433 -2.287 2.725
H14 -5.625 0.625 4.234
C15 -2.559 3.837 -2.061
H16 -1.117 3.132 -3.322
C17 8.676 0.065 1.384
H18 2.536 0.007 -4.731
H19 -1.709 -1.024 -3.915
C20 -6.462 -0.790 2.986
H21 6.917 0.738 -3.287
C22 -3.434 -0.423 -0.281
C23 1.854 -1.619 1.416
H24 -1.872 -3.683 -1.912
H25 -7.226 -2.299 4.148
C26 -1.491 -1.662 -1.966

SMILES: C=C/C(Cc1ccc(C#N)cc1)=N\C

atom x y z
H1 -6.545 -0.633 -3.698
C2 -1.454 1.104 1.365
H3 -6.772 3.149 -0.857
H4 10.618 -0.774 1.458
C5 -5.128 -0.235 -2.279
C6 8.700 -0.624 0.780
C7 -3.758 2.096 1.582
H8 -2.333 -2.372 -4.110
C9 4.213 -1.259 1.410
H10 5.318 1.394 -4.298
F11 -10.022 -0.310 -0.119
H12 2.701 -1.904 2.617
H13 -0.293 -2.614 0.260
C14 -0.759 -0.797 -0.615
H15 7.057 -2.248 4.105
C16 3.734 -0.236 -0.966
H17 9.733 1.061 -2.769
C18 -2.820 -1.209 -2.502
C19 -7.996 0.147 1.390
C20 6.701 -1.448 2.260
C21 -5.915 1.416 -0.119
O22 1.398 0.036 -2.022
H23 -7.412 -1.635 2.243
C24 8.197 0.407 -1.591
C25 5.739 0.604 -2.463
F26 -8.801 1.710 3.263
H27 0.037 1.702 2.630
H28 -4.139 3.469 3.049

SMILES: FC(F)[C@@H]1C=C[C@@H](Oc2ccccc2)C=C1

atom x y z
C1 -0.377 -1.395 3.013
H2 -1.878 -1.678 4.371
C3 -6.390 2.810 -2.692
H4 -7.919 6.004 -4.647
N5 4.074 -2.066 2.157
H6 9.736 -4.161 1.102
C7 1.926 -2.256 3.656
C8 6.389 -2.948 2.936
H9 3.957 -1.241 0.455
H10 -8.589 3.093 -6.078
H11 -7.865 2.485 -1.303
C12 -1.027 -0.123 0.686
H13 2.279 -3.184 5.436
H14 -4.870 0.416 1.518
H15 9.640 -0.906 1.779
C16 -7.134 4.144 -5.063
O17 6.693 -3.971 4.966
C18 -3.373 0.709 0.146
H19 0.437 0.193 -0.716
C20 8.527 -2.503 1.108
H21 -2.551 2.302 -3.540
H22 -5.521 4.387 -6.316
H23 7.883 -2.107 -0.803
C24 -4.047 1.994 -2.171

SMILES: C/C=C/C=C/C=C\NC(C)=O

atom x y z
H1 -1.079 6.740 -1.167
C2 0.561 3.993 1.434
C3 -2.660 6.179 2.611
H4 3.348 -0.284 1.989
C5 0.215 -4.002 1.766
H6 -4.517 6.874 2.072
H7 6.676 -0.686 -1.275
C8 2.628 -0.291 0.053
C9 0.840 -2.451 -0.277
H10 5.590 3.751 0.023
C11 4.457 2.987 -1.521
C12 -1.486 -5.982 1.504
H13 0.467 2.334 -2.245
C14 -2.137 3.321 2.346
H15 4.363 -0.528 -3.695
H16 -1.984 -7.189 3.069
C17 -2.564 -6.395 -0.844
C18 -1.992 -4.903 -2.922
H19 1.841 4.098 3.055
C20 1.738 2.427 -0.615
H21 4.698 4.166 -3.186
C22 -0.285 -2.939 -2.618
H23 -2.330 2.131 4.012
N24 -4.371 -8.476 -1.145
H25 0.794 8.274 1.155
O26 -4.828 -9.774 0.710
H27 -2.224 6.838 4.511
H28 -3.233 2.499 0.805
H29 0.168 -1.764 -4.227
H30 1.071 -3.648 3.587
C31 -0.434 6.666 0.790
O32 -5.312 -8.785 -3.232
C33 4.856 0.111 -1.802
H34 -2.876 -5.293 -4.717

SMILES: O=[N+]([O-])c1ccc([C@H]2CC[C@@H]2C2CCC2)cc1